Conformers, computed (isolated molecules, atoms numbered as in the SMILES, hydrogens last, from a machine-learned potential, ±0.4 kJ/mol)

C[Si](C)(C)[C@@H]1O[C@@H](S(C)(=O)=O)[C@]23CCC[C@H]2CC[C@@H]3S1

conformer: shape | ΔE (kJ/mol)
- 1: C1-Si2-C5-O6 -55°; O6-C7-S8-C9 -43° | 0.00
- 2: C1-Si2-C5-O6 59°; O6-C7-S8-C9 -35°; Si2 on C5 equatorial; S8 on C7 axial; C13 on C12 equatorial; C16 on C12 axial; C18 on C19 equatorial | 1.91
- 3: C1-Si2-C5-O6 -57°; O6-C7-S8-C9 -61° | 5.90
- 4: C1-Si2-C5-O6 67°; O6-C7-S8-C9 -54° | 11.25

CC[C@@H](C(F)F)N(c1ncncn1)c1snc(C(F)(F)F)c1C#N

- 1: C1-C2-C3-C4 61°; C2-C3-C4-F5 160°; C2-C3-N7-C8 -79°; C3-N7-C8-N9 -170°; C3-N7-C14-S15 160° | 0.00
- 2: C1-C2-C3-C4 172°; C2-C3-C4-F5 -63°; C2-C3-N7-C8 139°; C3-N7-C8-N9 -180°; C3-N7-C14-S15 81° | 4.28
- 3: C1-C2-C3-C4 177°; C2-C3-C4-F5 -64°; C2-C3-N7-C8 -59°; C3-N7-C8-N9 168°; C3-N7-C14-S15 -57° | 7.74
- 4: C1-C2-C3-C4 72°; C2-C3-C4-F5 -64°; C2-C3-N7-C8 150°; C3-N7-C8-N9 -179°; C3-N7-C14-S15 -72° | 7.88
- 5: C1-C2-C3-C4 177°; C2-C3-C4-F5 177°; C2-C3-N7-C8 114°; C3-N7-C8-N9 2°; C3-N7-C14-S15 66° | 9.98

O=S(=O)(N[C@@H]1CCCOC1)[C@@H]1NCC[C@@H](Br)N1

- 1: O1-S2-N4-C5 154°; S2-N4-C5-C6 -88°; O1-S2-C11-N12 44° | 0.00
- 2: O1-S2-N4-C5 150°; S2-N4-C5-C6 -87°; O1-S2-C11-N12 45° | 0.05
- 3: O1-S2-N4-C5 -15°; S2-N4-C5-C6 -156°; O1-S2-C11-N12 -64° | 2.27
- 4: O1-S2-N4-C5 6°; S2-N4-C5-C6 -165°; O1-S2-C11-N12 48° | 3.22
- 5: O1-S2-N4-C5 6°; S2-N4-C5-C6 -75°; O1-S2-C11-N12 -161°; N4 on C5 equatorial; S2 on C11 axial; Br16 on C15 equatorial | 5.68

O=S(=O)(N[C@@H]1CCCOC1)[C@H]1NCC[C@@H](Br)N1

- 1: O1-S2-N4-C5 19°; S2-N4-C5-C6 -102°; O1-S2-C11-N12 -45°; N4 on C5 equatorial; S2 on C11 equatorial; Br16 on C15 equatorial | 0.00
- 2: O1-S2-N4-C5 15°; S2-N4-C5-C6 -89°; O1-S2-C11-N12 -166°; N4 on C5 equatorial; S2 on C11 equatorial; Br16 on C15 equatorial | 0.04
- 3: O1-S2-N4-C5 -20°; S2-N4-C5-C6 -145°; O1-S2-C11-N12 -76°; N4 on C5 equatorial; S2 on C11 equatorial; Br16 on C15 equatorial | 0.46
- 4: O1-S2-N4-C5 -19°; S2-N4-C5-C6 -145°; O1-S2-C11-N12 -68°; N4 on C5 equatorial; S2 on C11 equatorial; Br16 on C15 equatorial | 5.04
- 5: O1-S2-N4-C5 131°; S2-N4-C5-C6 64°; O1-S2-C11-N12 39°; N4 on C5 equatorial; S2 on C11 equatorial; Br16 on C15 equatorial | 10.13

O=S(=O)(N[C@@H]1CCCOC1)[C@H]1NCC[C@H](Br)N1

- 1: O1-S2-N4-C5 179°; S2-N4-C5-C6 -119°; O1-S2-C11-N12 -78°; N4 on C5 axial; S2 on C11 equatorial; Br16 on C15 axial | 0.00
- 2: O1-S2-N4-C5 -170°; S2-N4-C5-C6 -113°; O1-S2-C11-N12 -176° | 5.78
- 3: O1-S2-N4-C5 132°; S2-N4-C5-C6 -74°; O1-S2-C11-N12 36°; N4 on C5 axial; S2 on C11 equatorial; Br16 on C15 axial | 8.97
- 4: O1-S2-N4-C5 143°; S2-N4-C5-C6 -78°; O1-S2-C11-N12 151°; N4 on C5 axial; S2 on C11 equatorial; Br16 on C15 axial; hydrogen bond N17-H···O3 2.29 Å | 12.88

CP(C)CSC(=O)CCO

- 1: C1-P2-C4-S5 52°; P2-C4-S5-C6 -176°; C4-S5-C6-O7 -2°; S5-C6-C8-C9 167°; C6-C8-C9-O10 65°; hydrogen bond O10-H···O7 2.14 Å | 0.00
- 2: C1-P2-C4-S5 77°; P2-C4-S5-C6 -176°; C4-S5-C6-O7 -3°; S5-C6-C8-C9 165°; C6-C8-C9-O10 66°; hydrogen bond O10-H···O7 2.14 Å | 1.59
- 3: C1-P2-C4-S5 50°; P2-C4-S5-C6 -96°; C4-S5-C6-O7 -3°; S5-C6-C8-C9 152°; C6-C8-C9-O10 179° | 4.33
- 4: C1-P2-C4-S5 -75°; P2-C4-S5-C6 179°; C4-S5-C6-O7 -1°; S5-C6-C8-C9 140°; C6-C8-C9-O10 -70° | 10.95
- 5: C1-P2-C4-S5 -51°; P2-C4-S5-C6 179°; C4-S5-C6-O7 0°; S5-C6-C8-C9 -179°; C6-C8-C9-O10 -180° | 11.18